A distorted molecule: calculated positions (Å), displacements from the relaxed shape (Å), forces (eV/Å, ±0.009) and work on the way back, half of force times distance (eV); atoms in the order of the SMILES, hydrogens last

**N#Cc1ccc(COC(=S)CC(F)F)cc1**

atom x y z dx dy dz Fx Fy Fz work
N1 5.078 -0.875 -2.020 -0.056 0.031 -0.003 -4.255 -0.450 1.908 -0.109
C2 3.996 -0.985 -1.490 -0.104 -0.003 0.011 8.737 0.864 -3.931 0.477
C3 2.846 -1.070 -0.831 0.027 0.006 0.031 -6.114 0.159 -3.067 0.130
C4 1.616 -0.847 -1.663 -0.041 -0.041 -0.077 0.013 -1.119 7.025 0.248
C5 0.375 -0.914 -0.952 -0.046 -0.014 0.013 1.767 0.310 -1.906 0.055
C6 0.311 -1.293 0.395 -0.025 -0.039 0.015 1.772 0.110 0.417 0.021
C7 -1.012 -1.419 1.053 -0.008 -0.029 0.004 -0.441 -0.329 -0.022 -0.006
O8 -1.900 -0.368 0.654 0.024 0.012 0.046 -1.239 -0.993 -1.457 0.054
C9 -1.801 0.848 1.101 -0.017 -0.004 0.006 0.428 1.524 0.772 0.004
S10 -0.666 1.345 2.193 0.032 0.014 -0.017 -0.455 -0.017 -0.317 0.005
C11 -2.809 1.844 0.451 -0.051 0.058 0.020 1.967 -4.413 -3.806 0.216
C12 -2.009 2.608 -0.656 0.036 -0.044 -0.076 -3.728 4.774 5.311 0.374
F13 -1.537 1.906 -1.557 -0.008 0.033 0.012 1.787 -2.815 -3.497 0.075
F14 -3.003 3.506 -1.217 -0.068 0.013 -0.058 1.447 -1.101 0.349 0.066
C15 1.511 -1.536 1.145 0.012 -0.022 0.045 -0.874 1.080 -7.122 0.177
C16 2.743 -1.507 0.414 0.003 -0.074 -0.072 -3.428 0.243 3.442 0.138
H17 1.707 -0.539 -2.609 -0.022 -0.015 0.018 0.208 1.018 -3.391 0.040
H18 -0.493 -0.592 -1.534 -0.014 0.087 -0.014 -0.019 -0.428 0.502 0.022
H19 -0.889 -1.268 2.111 0.012 0.071 -0.021 0.006 -0.615 0.615 0.028
H20 -1.508 -2.396 0.750 -0.018 -0.075 -0.016 0.375 1.381 0.585 0.060
H21 -3.172 2.428 1.184 0.029 -0.011 0.005 -1.228 2.321 2.116 0.025
H22 -3.605 1.239 -0.093 -0.071 0.013 -0.007 0.805 0.835 0.837 0.026
H23 -1.276 3.269 -0.123 -0.042 0.031 0.030 -0.281 -0.525 -0.954 0.017
H24 1.415 -1.841 2.075 -0.020 -0.079 -0.075 0.007 -1.208 4.316 0.114
H25 3.548 -1.646 1.013 -0.096 -0.018 -0.029 2.745 -0.607 1.273 0.145

Sum of the work: 2.403 eV. Energy above the relaxed shape: 2.342 eV